Electron affinities of radicals (computed, isolated molecules, 298.15 K, machine-learned potential, ±0.5 kcal/mol)

| radical | anion | electron affinity (kcal/mol) |
| --- | --- | --- |
| CN(C)C1CC[N]C1 | CN(C)C1CC[N-]C1 | 15.9 |
| NC[CH]S(=O)(=O)O | NC[CH-]S(=O)(=O)O | 51.3 |
| O=S(=O)([CH]OC(F)(F)F)c1n[nH]c(C(F)CCc2cccnc2)n1 | O=S(=O)([CH-]OC(F)(F)F)c1n[nH]c(C(F)CCc2cccnc2)n1 | 66.1 |
| NCCS([O])(=O)=O | NCCS(=O)(=O)[O-] | 107.4 |
| O=S(=O)(COC(F)(F)F)C1=N[N]C(C(F)CCc2cccnc2)=N1 | O=S(=O)(COC(F)(F)F)c1n[n-]c(C(F)CCc2cccnc2)n1 | 108.0 |